Reaction thermochemistry, computed (isolated molecules, 298.15 K, machine-learned potential, ±4 kJ/mol)

{"reaction": "COc1cccc(CCC(F)(F)F)c1 + chlorine, ClCl ⇌ COc1cccc(CC(Cl)C(F)(F)F)c1 + hydrogen chloride, Cl", "type": "chlorination of a saturated carbon", "heat_of_reaction_kj_per_mol": -105.7}
{"reaction": "COc1cccc(CCC(F)(F)F)c1 + chlorine, ClCl ⇌ COc1ccc(Cl)c(CCC(F)(F)F)c1 + hydrogen chloride, Cl", "type": "chlorination of the aromatic ring", "heat_of_reaction_kj_per_mol": -123.5}
{"reaction": "COc1cccc(CCC(F)(F)F)c1 + nitric acid, O[N+](=O)[O-] ⇌ COc1cc(CCC(F)(F)F)cc([N+](=O)[O-])c1 + water, O", "type": "nitration of the aromatic ring with nitric acid", "heat_of_reaction_kj_per_mol": -127.8}
{"reaction": "COc1cccc(CCC(F)(F)F)c1 + chlorine, ClCl ⇌ COc1cccc(C(Cl)CC(F)(F)F)c1 + hydrogen chloride, Cl", "type": "chlorination of a saturated carbon", "heat_of_reaction_kj_per_mol": -113.5}
{"reaction": "COc1cccc(CCC(F)(F)F)c1 + methane, C ⇌ CCCc1cccc(OC)c1 + fluoroform, FC(F)F", "type": "exchange of groups with methane", "heat_of_reaction_kj_per_mol": 42.4}
{"reaction": "COc1cccc(CCC(F)(F)F)c1 + methane, C ⇌ CC(F)(F)F + CCc1cccc(OC)c1", "type": "exchange of groups with methane", "heat_of_reaction_kj_per_mol": 9.0}
{"reaction": "COc1cccc(CCC(F)(F)F)c1 + nitric acid, O[N+](=O)[O-] ⇌ COc1ccc([N+](=O)[O-])c(CCC(F)(F)F)c1 + water, O", "type": "nitration of the aromatic ring with nitric acid", "heat_of_reaction_kj_per_mol": -121.4}
{"reaction": "COc1cccc(CCC(F)(F)F)c1 + chlorine, ClCl ⇌ COc1cc(CCC(F)(F)F)ccc1Cl + hydrogen chloride, Cl", "type": "chlorination of the aromatic ring", "heat_of_reaction_kj_per_mol": -114.6}